Computed electron affinities of radicals (gas phase, 298.15 K, from a machine-learned potential, ±0.02 eV)

{"radical": "[C]#CCCS(C)(=O)=O", "anion": "[C-]#CCCS(C)(=O)=O", "electron_affinity_ev": 3.538}
{"radical": "C#CC[CH]S(C)(=O)=O", "anion": "C#CC[CH-]S(C)(=O)=O", "electron_affinity_ev": 2.240}
{"radical": "C#CCCS([CH2])(=O)=O", "anion": "C#CCCS([CH2-])(=O)=O", "electron_affinity_ev": 2.429}
{"radical": "C=CC[CH]S(C)(=O)=O", "anion": "C=CC[CH-]S(C)(=O)=O", "electron_affinity_ev": 2.082}
{"radical": "CC#C[CH]S(C)(=O)=O", "anion": "CC#C[CH-]S(C)(=O)=O", "electron_affinity_ev": 2.169}
{"radical": "[CH2]S(=O)(=O)CC#CC", "anion": "[CH2-]S(=O)(=O)CC#CC", "electron_affinity_ev": 2.332}
{"radical": "[CH2]C(=O)CCS(C)(=O)=O", "anion": "[CH2-]C(=O)CCS(C)(=O)=O", "electron_affinity_ev": 2.537}
{"radical": "CC(=O)[CH]CS(C)(=O)=O", "anion": "CC(=O)[CH-]CS(C)(=O)=O", "electron_affinity_ev": 2.612}
{"radical": "CC(=O)C[CH]S(C)(=O)=O", "anion": "CC(=O)C[CH-]S(C)(=O)=O", "electron_affinity_ev": 2.288}
{"radical": "[CH2]S(=O)(=O)CCC(C)=O", "anion": "[CH2-]S(=O)(=O)CCC(C)=O", "electron_affinity_ev": 2.395}
{"radical": "[CH2]S(=O)(=O)CB(O)O", "anion": "[CH2-]S(=O)(=O)CB(O)O", "electron_affinity_ev": 2.492}
{"radical": "CS(=O)(=O)[CH]B(O)O", "anion": "CS(=O)(=O)[CH-]B(O)O", "electron_affinity_ev": 2.900}
{"radical": "CS(=O)(=O)CB([O])O", "anion": "CS(=O)(=O)CB([O-])O", "electron_affinity_ev": 3.609}
{"radical": "[CH2]S(=O)(=O)CBr", "anion": "[CH2-]S(=O)(=O)CBr", "electron_affinity_ev": 2.679}
{"radical": "CS(=O)(=O)[CH]Br", "anion": "CS(=O)(=O)[CH-]Br", "electron_affinity_ev": 2.484}
{"radical": "[CH2]S(=O)(=O)CC(F)(F)F", "anion": "[CH2-]S(=O)(=O)CC(F)(F)F", "electron_affinity_ev": 2.684}
{"radical": "CS(=O)(=O)[CH]C(F)(F)F", "anion": "CS(=O)(=O)[CH-]C(F)(F)F", "electron_affinity_ev": 3.134}
{"radical": "[CH2]S(=O)(=O)CC(F)F", "anion": "[CH2-]S(=O)(=O)CC(F)F", "electron_affinity_ev": 2.570}
{"radical": "CS(=O)(=O)[CH]C(F)F", "anion": "CS(=O)(=O)[CH-]C(F)F", "electron_affinity_ev": 2.984}
{"radical": "[CH2]S(=O)(=O)CC1CC1", "anion": "[CH2-]S(=O)(=O)CC1CC1", "electron_affinity_ev": 2.223}
{"radical": "CS(=O)(=O)[CH]C1CC1", "anion": "CS(=O)(=O)[CH-]C1CC1", "electron_affinity_ev": 1.920}
{"radical": "[CH2]S(=O)(=O)CCl", "anion": "[CH2-]S(=O)(=O)CCl", "electron_affinity_ev": 2.627}
{"radical": "CS(=O)(=O)[CH]Cl", "anion": "CS(=O)(=O)[CH-]Cl", "electron_affinity_ev": 2.358}
{"radical": "[CH2]S(=O)(=O)CS(C)(=O)=O", "anion": "[CH2-]S(=O)(=O)CS(C)(=O)=O", "electron_affinity_ev": 2.855}
{"radical": "CS(=O)(=O)[CH]S(C)(=O)=O", "anion": "CS(=O)(=O)[CH-]S(C)(=O)=O", "electron_affinity_ev": 3.565}
{"radical": "[CH2]S(=O)(=O)C[SiH3]", "anion": "[CH2-]S(=O)(=O)C[SiH3]", "electron_affinity_ev": 2.369}
{"radical": "CS(=O)(=O)[CH][SiH3]", "anion": "CS(=O)(=O)[CH-][SiH3]", "electron_affinity_ev": 2.748}